Conformers, computed (gas phase, atoms numbered as in the SMILES, hydrogens last, from a machine-learned potential, ±0.1 kcal/mol)

CNc1ccc(NC(=O)Nc2csnn2)cc1:

conformer: shape | ΔE (kcal/mol)
1: C1-N2-C3-C4 -16°; C5-C6-N7-C8 -107°; C6-N7-C8-O9 177°; N7-C8-N10-C11 -179°; C8-N10-C11-C12 1° | 0.00
2: C1-N2-C3-C4 163°; C5-C6-N7-C8 179°; C6-N7-C8-O9 0°; N7-C8-N10-C11 0°; C8-N10-C11-C12 -180°; hydrogen bond N7-H···N15 1.93 Å | 1.68
3: C1-N2-C3-C4 163°; C5-C6-N7-C8 -2°; C6-N7-C8-O9 0°; N7-C8-N10-C11 1°; C8-N10-C11-C12 179°; hydrogen bond N7-H···N15 1.92 Å | 1.70
4: C1-N2-C3-C4 18°; C5-C6-N7-C8 -6°; C6-N7-C8-O9 0°; N7-C8-N10-C11 -179°; C8-N10-C11-C12 -3° | 1.83
5: C1-N2-C3-C4 -164°; C5-C6-N7-C8 10°; C6-N7-C8-O9 0°; N7-C8-N10-C11 178°; C8-N10-C11-C12 6° | 1.83

CNc1ccc(NN)c(Cl)c1:

1: C1-N2-C3-C4 -164°; C5-C6-N7-N8 -29°; C6-N7-N8-H19 -33° | 0.00
2: C1-N2-C3-C4 18°; C5-C6-N7-N8 26°; C6-N7-N8-H19 -84° | 0.07
3: C1-N2-C3-C4 19°; C5-C6-N7-N8 -25°; C6-N7-N8-H19 150° | 0.78
4: C1-N2-C3-C4 -164°; C5-C6-N7-N8 114°; C6-N7-N8-H19 -28° | 2.01
5: C1-N2-C3-C4 19°; C5-C6-N7-N8 114°; C6-N7-N8-H19 -28° | 2.03

CNc1ccc(NN)cc1OCc1cccc2cnsc12:

1: C1-N2-C3-C4 -21°; C5-C6-N7-N8 -150°; C6-N7-N8-H29 30°; C9-C10-O11-C12 -5°; C10-O11-C12-C13 -67° | 0.00
2: C1-N2-C3-C4 -24°; C5-C6-N7-N8 154°; C6-N7-N8-H29 -85°; C9-C10-O11-C12 6°; C10-O11-C12-C13 69° | 0.10
3: C1-N2-C3-C4 34°; C5-C6-N7-N8 153°; C6-N7-N8-H29 86°; C9-C10-O11-C12 -68°; C10-O11-C12-C13 -62° | 0.57
4: C1-N2-C3-C4 -15°; C5-C6-N7-N8 156°; C6-N7-N8-H29 -89°; C9-C10-O11-C12 -94°; C10-O11-C12-C13 -173° | 2.78
5: C1-N2-C3-C4 -19°; C5-C6-N7-N8 -20°; C6-N7-N8-H29 -88°; C9-C10-O11-C12 0°; C10-O11-C12-C13 -175° | 2.80

CNc1ccc(NO)cc1C(=O)N[C@H]1CCC[C@H]1OC(F)(F)F:

1: C1-N2-C3-C4 -14°; C5-C6-N7-O8 -154°; C6-N7-O8-H31 -123°; C9-C10-C11-O12 149°; C10-C11-N13-C14 171°; hydrogen bond N2-H···O12 1.95 Å | 0.00
2: C1-N2-C3-C4 -14°; C5-C6-N7-O8 34°; C6-N7-O8-H31 -125°; C9-C10-C11-O12 146°; C10-C11-N13-C14 172°; hydrogen bond N2-H···O12 1.96 Å | 0.62
3: C1-N2-C3-C4 -13°; C5-C6-N7-O8 -41°; C6-N7-O8-H31 126°; C9-C10-C11-O12 149°; C10-C11-N13-C14 171°; hydrogen bond N2-H···O12 1.94 Å | 0.85
4: C1-N2-C3-C4 12°; C5-C6-N7-O8 36°; C6-N7-O8-H31 -126°; C9-C10-C11-O12 -156°; C10-C11-N13-C14 175°; hydrogen bond N2-H···O12 1.91 Å | 1.90
5: C1-N2-C3-C4 -14°; C5-C6-N7-O8 -155°; C6-N7-O8-H31 -125°; C9-C10-C11-O12 149°; C10-C11-N13-C14 174°; hydrogen bond N2-H···O12 1.94 Å | 3.27